Calculated electron affinities of radicals (gas phase, 298.15 K, ±0.4 kcal/mol)

radical: anion; electron affinity (kcal/mol)
CCC=CC([NH])=O: CCC=CC([NH-])=O; 65.4